Molecules relaxed and distorted, calculated positions (Å). Atoms in the order of the SMILES, hydrogens last

CC(C)c1cc(P(C)C)[nH]n1

1.848 eV higher:
C1: at (-0.065, 1.894, 2.524)
C2: at (-0.271, 2.344, 1.052)
C3: at (0.984, 3.014, 0.497)
C4: at (-0.628, 1.152, 0.239)
C5: at (0.018, -0.094, -0.044)
C6: at (-0.852, -0.797, -0.862)
P7: at (-0.637, -2.449, -1.610)
C8: at (0.942, -2.266, -2.381)
C9: at (-0.246, -3.408, -0.114)
N10: at (-1.828, 0.003, -1.008)
N11: at (-1.859, 1.178, -0.466)
H12: at (0.157, 2.738, 3.100)
H13: at (-1.092, 1.567, 2.851)
H14: at (0.699, 1.217, 2.608)
H15: at (-1.121, 3.057, 0.983)
H16: at (1.834, 2.185, 0.575)
H17: at (0.878, 3.255, -0.562)
H18: at (1.309, 3.838, 1.063)
H19: at (1.004, -0.329, 0.296)
H20: at (1.301, -3.367, -2.830)
H21: at (0.984, -1.558, -3.130)
H22: at (1.774, -1.895, -1.673)
H23: at (0.604, -3.047, 0.372)
H24: at (-0.010, -4.441, -0.458)
H25: at (-1.124, -3.472, 0.595)
H26: at (-2.709, -0.284, -1.661)

Relaxed:
C1: at (-0.105, 1.950, 2.488)
C2: at (-0.271, 2.339, 1.021)
C3: at (1.014, 2.961, 0.477)
C4: at (-0.684, 1.159, 0.197)
C5: at (0.012, -0.049, -0.018)
C6: at (-0.799, -0.802, -0.849)
P7: at (-0.677, -2.447, -1.600)
C8: at (0.991, -2.321, -2.357)
C9: at (-0.252, -3.437, -0.113)
N10: at (-1.891, -0.028, -1.072)
N11: at (-1.849, 1.161, -0.452)
H12: at (0.162, 2.820, 3.088)
H13: at (-1.023, 1.524, 2.887)
H14: at (0.689, 1.209, 2.601)
H15: at (-1.079, 3.069, 0.939)
H16: at (1.837, 2.246, 0.528)
H17: at (0.894, 3.263, -0.561)
H18: at (1.294, 3.838, 1.062)
H19: at (0.973, -0.334, 0.377)
H20: at (1.281, -3.301, -2.735)
H21: at (0.958, -1.627, -3.195)
H22: at (1.738, -1.978, -1.640)
H23: at (0.587, -3.008, 0.435)
H24: at (0.005, -4.449, -0.426)
H25: at (-1.117, -3.492, 0.547)
H26: at (-2.688, -0.268, -1.633)

CO[C@H]1C[C@H]1OC(F)(F)F

0.268 eV higher:
C1: at (-0.803, 2.321, -0.145)
O2: at (0.118, 1.543, -0.892)
C3: at (-0.401, 0.300, -1.199)
C4: at (0.597, -0.799, -1.362)
C5: at (-0.387, -0.852, -0.167)
O6: at (0.193, -0.406, 1.082)
C7: at (0.840, -1.370, 1.754)
F8: at (0.088, -2.462, 1.928)
F9: at (1.960, -1.769, 1.147)
F10: at (1.161, -0.892, 2.943)
H11: at (-0.337, 3.288, 0.017)
H12: at (-1.017, 1.851, 0.816)
H13: at (-1.736, 2.457, -0.698)
H14: at (-1.285, 0.311, -1.828)
H15: at (1.618, -0.512, -1.162)
H16: at (0.448, -1.550, -2.121)
H17: at (-1.123, -1.515, -0.107)

Relaxed:
C1: at (-0.803, 2.321, -0.145)
O2: at (0.118, 1.543, -0.892)
C3: at (-0.401, 0.300, -1.199)
C4: at (0.597, -0.799, -1.362)
C5: at (-0.323, -0.794, -0.172)
O6: at (0.193, -0.406, 1.082)
C7: at (0.840, -1.370, 1.754)
F8: at (0.088, -2.462, 1.928)
F9: at (1.960, -1.769, 1.147)
F10: at (1.161, -0.892, 2.943)
H11: at (-0.337, 3.288, 0.017)
H12: at (-1.017, 1.851, 0.816)
H13: at (-1.736, 2.457, -0.698)
H14: at (-1.285, 0.311, -1.828)
H15: at (1.618, -0.512, -1.162)
H16: at (0.448, -1.550, -2.121)
H17: at (-1.123, -1.515, -0.107)

N#C/C=C/O

2.999 eV higher:
N1: at (-0.625, -1.784, 2.137)
C2: at (-0.381, -0.922, 1.403)
C3: at (-0.082, 0.152, 0.518)
C4: at (0.152, 0.216, -0.657)
O5: at (0.430, 0.846, -1.708)
H6: at (-0.042, 1.148, 0.935)
H7: at (0.100, -1.076, -1.201)
H8: at (0.459, 1.716, -1.301)

Relaxed:
N1: at (-0.625, -1.784, 2.137)
C2: at (-0.381, -0.922, 1.403)
C3: at (-0.082, 0.152, 0.518)
C4: at (0.140, -0.082, -0.782)
O5: at (0.430, 0.846, -1.708)
H6: at (-0.042, 1.148, 0.935)
H7: at (0.100, -1.076, -1.201)
H8: at (0.459, 1.716, -1.301)